Reaction enthalpies from bond strengths, computed (isolated molecules, 298.15 K, bond dissociation enthalpies in kcal/mol, from a machine-learned potential, ±0.5 kcal/mol):

C=C(C=O)C1CO1 + C (methane) -> CC1CO1 (methyloxirane) + C=CC=O (acrolein); broken C-C in C=C(C=O)C1CO1 109.9, C-H in C (methane) 104.7; formed C-C in CC1CO1 (methyloxirane) 96.7, C-H in C=CC=O (acrolein) 112.5; ΔH 214.6 - 209.2 = 5.4 kcal/mol